# Computed reaction thermochemistry (isolated molecules, 298.15 K, ±0.02 eV)

reaction: heat of reaction (eV), Gibbs energy of reaction (eV), log10 K
C=CC=C(C)C(=O)SC + C=CC=C (1,3-butadiene) ⇌ C=CC1CC=CCC1(C)C(=O)SC: -1.447, -0.761, 12.9
C=CC=C(C)C(=O)SC + ClCl (chlorine) ⇌ C=CC=C(CCl)C(=O)SC + Cl (hydrogen chloride): -1.147, -1.109, 18.7
C=CC=C(C)C(=O)SC + Cl (hydrogen chloride) ⇌ CSC(=O)C(C)=CCCCl: -0.436, 0.007, -0.1
C=CC=C(C)C(=O)SC + [H][H] (hydrogen) ⇌ C=CCC(C)C(=O)SC: -0.999, -0.624, 10.6
C=CC=C(C)C(=O)SC + O (water) ⇌ C=CC(O)C(C)C(=O)SC: -0.229, 0.287, -4.9
C=CC=C(C)C(=O)SC + O (water) ⇌ C=CCC(C)(O)C(=O)SC: -0.332, 0.184, -3.1
C=CC=C(C)C(=O)SC + BrBr (bromine) ⇌ CSC(=O)C(C)=CC(Br)CBr: -1.055, -0.563, 9.5
C=CC=C(C)C(=O)SC + C (methane) ⇌ C=C (ethylene) + CC=C(C)C(=O)SC: 0.381, 0.320, -5.4
CC(N=O)C(=O)O ⇌ CCN=O + O=C=O (carbon dioxide): -0.420, -0.856, 14.5
CC(N=O)C(=O)O + ClCl (chlorine) ⇌ O=NC(CCl)C(=O)O + Cl (hydrogen chloride): -1.105, -1.080, 18.3
CC(N=O)C(=O)O + CO (methanol) ⇌ COC(=O)C(C)N=O + O (water): -0.240, -0.188, 3.2
CC(N=O)C(=O)O + C (methane) ⇌ CC (ethane) + O=NCC(=O)O: 0.281, 0.236, -4.0
CC(N=O)C(=O)O + CN (methylamine) ⇌ CNC(=O)C(C)N=O + O (water): -0.419, -0.382, 6.4
CC(N=O)C(=O)O + C (methane) ⇌ CC(=O)O (acetic acid) + CCN=O: -0.026, -0.115, 1.9
CC(N=O)C(=O)O + ClCl (chlorine) ⇌ CC(Cl)(N=O)C(=O)O + Cl (hydrogen chloride): -1.091, -1.044, 17.7
CC=COC(C)=O + O (water) ⇌ CC(=O)O (acetic acid) + CC=CO: 0.045, -0.015, 0.3
CC=COC(C)=O + Cl (hydrogen chloride) ⇌ CCC(Cl)OC(C)=O: -0.669, -0.186, 3.1
CC=COC(C)=O + O (water) ⇌ CC(=O)OCC(C)O: -0.484, 0.016, -0.3
CC=COC(C)=O + C=CC=C (1,3-butadiene) ⇌ CC(=O)OC1CC=CCC1C: -1.801, -1.142, 19.3
CC=COC(C)=O + Br (hydrogen bromide) ⇌ CC(=O)OCC(C)Br: -0.730, -0.242, 4.1
CC=COC(C)=O + ClCl (chlorine) ⇌ CC=COC(=O)CCl + Cl (hydrogen chloride): -0.982, -0.947, 16.0
CC=COC(C)=O + Cl (hydrogen chloride) ⇌ CC(=O)OCC(C)Cl: -0.646, -0.158, 2.7
CC=COC(C)=O + C (methane) ⇌ C=COC(C)=O (vinyl acetate) + CC (ethane): 0.208, 0.186, -3.1
NCCC#CCS + C (methane) ⇌ C#CCCN + CCS: 0.191, 0.130, -2.2
NCCC#CCS + C (methane) ⇌ CCC#CCS + CN (methylamine): 0.247, 0.150, -2.5
NCCC#CCS + ClCl (chlorine) ⇌ NC(Cl)CC#CCS + Cl (hydrogen chloride): -1.543, -1.501, 25.4
NCCC#CCS + ClCl (chlorine) ⇌ NCCC#CC(S)Cl + Cl (hydrogen chloride): -1.091, -1.061, 17.9
NCCC#CCS + [H][H] (hydrogen) ⇌ NCCC=CCS: -1.760, -1.318, 22.3
CCC#CCC(C)(C)C + C (methane) ⇌ CC#CCC + CC(C)(C)C (neopentane): 0.126, 0.081, -1.4
CCC#CCC(C)(C)C + [H][H] (hydrogen) ⇌ CCC=CCC(C)(C)C: -1.627, -1.222, 20.7
CCC#CCC(C)(C)C + ClCl (chlorine) ⇌ CC(Cl)C#CCC(C)(C)C + Cl (hydrogen chloride): -1.225, -1.184, 20.0
CCC#CCC(C)(C)C + ClCl (chlorine) ⇌ CC(C)(C)CC#CCCCl + Cl (hydrogen chloride): -1.234, -1.206, 20.4
CCC#CCC(C)(C)C + C (methane) ⇌ CC(C)C (isobutane) + CCC#CCC: 0.270, 0.200, -3.4
CC(=O)n1cccc1 + O (water) ⇌ CC(O)(O)n1cccc1: 0.093, 0.590, -10.0
CC(=O)n1cccc1 + CO (methanol) ⇌ COC(C)(O)n1cccc1: -0.095, 0.460, -7.8
CC(=O)n1cccc1 + ClCl (chlorine) ⇌ CC(=O)n1ccc(Cl)c1 + Cl (hydrogen chloride): -1.170, -1.154, 19.5
CC(=O)n1cccc1 + NO (hydroxylamine) ⇌ CC(=NO)n1cccc1 + O (water): -0.075, -0.022, 0.4
CC(=O)n1cccc1 + O[N+](=O)[O-] (nitric acid) ⇌ CC(=O)n1cccc1[N+](=O)[O-] + O (water): -0.926, -0.860, 14.5
CC(=O)n1cccc1 + C (methane) ⇌ CC (ethane) + O=Cn1cccc1: 0.391, 0.360, -6.1
CC(=O)n1cccc1 + CN (methylamine) ⇌ CN=C(C)n1cccc1 + O (water): 0.203, 0.241, -4.1
CC(=O)n1cccc1 + C#N (hydrogen cyanide) ⇌ CC(O)(C#N)n1cccc1: 0.041, 0.521, -8.8